Acidities (computed, gas phase, 298.15 K, ±2 kJ/mol):

CSc1ccc2cccc(N)c2c1:

| ion formed | atom | deprotonation enthalpy (kJ/mol) |
| --- | --- | --- |
| CSc1ccc2cccc([NH-])c2c1 | N | 1494.5 |

CSc1ccc2cccc(NC(C)=O)c2c1:

| ion formed | atom | deprotonation enthalpy (kJ/mol) |
| --- | --- | --- |
| CSc1ccc2cccc([N-]C(C)=O)c2c1 | N | 1432.0 |
| [CH2-]C(=O)Nc1cccc2ccc(SC)cc12 | C | 1521.8 |

CSc1ccc2cccc(S(C)(=O)=O)c2c1:

| ion formed | atom | deprotonation enthalpy (kJ/mol) |
| --- | --- | --- |
| [CH2-]S(=O)(=O)c1cccc2ccc(SC)cc12 | C | 1504.8 |

CSc1ccc2cccc(S)c2c1:

| ion formed | atom | deprotonation enthalpy (kJ/mol) |
| --- | --- | --- |
| CSc1ccc2cccc([S-])c2c1 | S | 1393.3 |